**Bond lengths and angles, computed (isolated molecules, atoms numbered as in the SMILES, hydrogens last)**

CC(=O)NCc1cccc([Si](C)(C)C)c1:

{"bond": "C1-C2", "length_angstrom": 1.508}
{"bond": "C2=O3", "length_angstrom": 1.220}
{"bond": "C2-N4", "length_angstrom": 1.360}
{"bond": "N4-C5", "length_angstrom": 1.454}
{"bond": "C5-C6", "length_angstrom": 1.507}
{"bond": "C6:C7", "length_angstrom": 1.393}
{"bond": "C7:C8", "length_angstrom": 1.391}
{"bond": "C8:C9", "length_angstrom": 1.391}
{"bond": "C9:C10", "length_angstrom": 1.401}
{"bond": "C10-Si11", "length_angstrom": 1.875}
{"bond": "Si11-C12", "length_angstrom": 1.868}
{"bond": "Si11-C13", "length_angstrom": 1.868}
{"bond": "Si11-C14", "length_angstrom": 1.867}
{"bond": "C10:C15", "length_angstrom": 1.399}
{"bond": "C15:C6", "length_angstrom": 1.395}

{"angle": "C1-C2-O3", "value_degrees": 121.9}
{"angle": "C1-C2-N4", "value_degrees": 115.6}
{"angle": "O3-C2-N4", "value_degrees": 122.6}
{"angle": "C2-N4-C5", "value_degrees": 121.5}
{"angle": "N4-C5-C6", "value_degrees": 112.8}
{"angle": "C5-C6-C7", "value_degrees": 121.0}
{"angle": "C5-C6-C15", "value_degrees": 119.9}
{"angle": "C7-C6-C15", "value_degrees": 119.1}
{"angle": "C6-C7-C8", "value_degrees": 120.3}
{"angle": "C7-C8-C9", "value_degrees": 120.0}
{"angle": "C8-C9-C10", "value_degrees": 121.1}
{"angle": "C9-C10-Si11", "value_degrees": 123.0}
{"angle": "C9-C10-C15", "value_degrees": 117.8}
{"angle": "Si11-C10-C15", "value_degrees": 119.2}

N#CCC(=O)/C=C(/O)B(O)O:

{"bond": "N1#C2", "length_angstrom": 1.156}
{"bond": "C2-C3", "length_angstrom": 1.459}
{"bond": "C3-C4", "length_angstrom": 1.530}
{"bond": "C4=O5", "length_angstrom": 1.227}
{"bond": "C4-C6", "length_angstrom": 1.446}
{"bond": "C6=C7", "length_angstrom": 1.359}
{"bond": "C7-O8", "length_angstrom": 1.346}
{"bond": "C7-B9", "length_angstrom": 1.596}
{"bond": "B9-O10", "length_angstrom": 1.368}
{"bond": "B9-O11", "length_angstrom": 1.333}

{"angle": "N1-C2-C3", "value_degrees": 179.2}
{"angle": "C2-C3-C4", "value_degrees": 114.7}
{"angle": "C3-C4-O5", "value_degrees": 116.1}
{"angle": "C3-C4-C6", "value_degrees": 116.8}
{"angle": "O5-C4-C6", "value_degrees": 127.1}
{"angle": "C4-C6-C7", "value_degrees": 126.2}
{"angle": "C6-C7-O8", "value_degrees": 115.7}
{"angle": "C6-C7-B9", "value_degrees": 130.5}
{"angle": "O8-C7-B9", "value_degrees": 113.8}
{"angle": "C7-B9-O10", "value_degrees": 111.3}
{"angle": "C7-B9-O11", "value_degrees": 126.7}
{"angle": "O10-B9-O11", "value_degrees": 122.0}

COC(=O)c1cnsc1S(=O)(=O)C1CCCCC1:

{"bond": "C1-O2", "length_angstrom": 1.435}
{"bond": "O2-C3", "length_angstrom": 1.338}
{"bond": "C3=O4", "length_angstrom": 1.205}
{"bond": "C3-C5", "length_angstrom": 1.479}
{"bond": "C5:C6", "length_angstrom": 1.419}
{"bond": "C6:N7", "length_angstrom": 1.319}
{"bond": "N7:S8", "length_angstrom": 1.637}
{"bond": "S8:C9", "length_angstrom": 1.697}
{"bond": "C9-S10", "length_angstrom": 1.772}
{"bond": "S10=O11", "length_angstrom": 1.437}
{"bond": "S10=O12", "length_angstrom": 1.429}
{"bond": "S10-C13", "length_angstrom": 1.779}
{"bond": "C13-C14", "length_angstrom": 1.530}
{"bond": "C14-C15", "length_angstrom": 1.527}
{"bond": "C15-C16", "length_angstrom": 1.524}
{"bond": "C16-C17", "length_angstrom": 1.524}
{"bond": "C17-C18", "length_angstrom": 1.527}
{"bond": "C9:C5", "length_angstrom": 1.380}
{"bond": "C18-C13", "length_angstrom": 1.525}

{"angle": "C1-O2-C3", "value_degrees": 114.2}
{"angle": "O2-C3-O4", "value_degrees": 124.0}
{"angle": "O2-C3-C5", "value_degrees": 110.9}
{"angle": "O4-C3-C5", "value_degrees": 125.1}
{"angle": "C3-C5-C6", "value_degrees": 124.4}
{"angle": "C3-C5-C9", "value_degrees": 126.0}
{"angle": "C6-C5-C9", "value_degrees": 109.5}
{"angle": "C5-C6-N7", "value_degrees": 116.3}
{"angle": "C6-N7-S8", "value_degrees": 109.7}
{"angle": "N7-S8-C9", "value_degrees": 95.4}
{"angle": "S8-C9-S10", "value_degrees": 118.0}
{"angle": "S8-C9-C5", "value_degrees": 109.1}
{"angle": "S10-C9-C5", "value_degrees": 132.7}
{"angle": "C9-S10-O11", "value_degrees": 104.0}

CSCC1CC1:

{"bond": "C1-S2", "length_angstrom": 1.800}
{"bond": "S2-C3", "length_angstrom": 1.807}
{"bond": "C3-C4", "length_angstrom": 1.502}
{"bond": "C4-C5", "length_angstrom": 1.503}
{"bond": "C5-C6", "length_angstrom": 1.504}
{"bond": "C6-C4", "length_angstrom": 1.502}

{"angle": "C1-S2-C3", "value_degrees": 100.3}
{"angle": "S2-C3-C4", "value_degrees": 114.7}
{"angle": "C3-C4-C5", "value_degrees": 118.7}
{"angle": "C3-C4-C6", "value_degrees": 119.9}
{"angle": "C5-C4-C6", "value_degrees": 60.0}
{"angle": "C4-C5-C6", "value_degrees": 59.9}
{"angle": "C5-C6-C4", "value_degrees": 60.0}

N#CC[C@H]1C(=O)NC(=O)[C@@H]1CO:

{"bond": "N1#C2", "length_angstrom": 1.156}
{"bond": "C2-C3", "length_angstrom": 1.463}
{"bond": "C3-C4", "length_angstrom": 1.526}
{"bond": "C4-C5", "length_angstrom": 1.522}
{"bond": "C5=O6", "length_angstrom": 1.203}
{"bond": "C5-N7", "length_angstrom": 1.384}
{"bond": "N7-C8", "length_angstrom": 1.382}
{"bond": "C8=O9", "length_angstrom": 1.205}
{"bond": "C8-C10", "length_angstrom": 1.521}
{"bond": "C10-C11", "length_angstrom": 1.519}
{"bond": "C11-O12", "length_angstrom": 1.416}
{"bond": "C10-C4", "length_angstrom": 1.529}

{"angle": "N1-C2-C3", "value_degrees": 176.9}
{"angle": "C2-C3-C4", "value_degrees": 111.6}
{"angle": "C3-C4-C5", "value_degrees": 111.8}
{"angle": "C3-C4-C10", "value_degrees": 117.1}
{"angle": "C5-C4-C10", "value_degrees": 104.5}
{"angle": "C4-C5-O6", "value_degrees": 127.2}
{"angle": "C4-C5-N7", "value_degrees": 106.9}
{"angle": "O6-C5-N7", "value_degrees": 125.8}
{"angle": "C5-N7-C8", "value_degrees": 114.0}
{"angle": "N7-C8-O9", "value_degrees": 125.5}
{"angle": "N7-C8-C10", "value_degrees": 107.4}
{"angle": "O9-C8-C10", "value_degrees": 127.1}
{"angle": "C8-C10-C11", "value_degrees": 110.8}
{"angle": "C8-C10-C4", "value_degrees": 103.7}

OCc1nncc(/C=N/O)n1:

{"bond": "O1-C2", "length_angstrom": 1.401}
{"bond": "C2-C3", "length_angstrom": 1.502}
{"bond": "C3:N4", "length_angstrom": 1.321}
{"bond": "N4:N5", "length_angstrom": 1.341}
{"bond": "N5:C6", "length_angstrom": 1.317}
{"bond": "C6:C7", "length_angstrom": 1.410}
{"bond": "C7-C8", "length_angstrom": 1.463}
{"bond": "C8=N9", "length_angstrom": 1.277}
{"bond": "N9-O10", "length_angstrom": 1.382}
{"bond": "C7:N11", "length_angstrom": 1.320}
{"bond": "N11:C3", "length_angstrom": 1.345}

{"angle": "O1-C2-C3", "value_degrees": 112.9}
{"angle": "C2-C3-N4", "value_degrees": 116.7}
{"angle": "C2-C3-N11", "value_degrees": 117.1}
{"angle": "N4-C3-N11", "value_degrees": 126.2}
{"angle": "C3-N4-N5", "value_degrees": 118.9}
{"angle": "N4-N5-C6", "value_degrees": 118.0}
{"angle": "N5-C6-C7", "value_degrees": 121.6}
{"angle": "C6-C7-C8", "value_degrees": 122.9}
{"angle": "C6-C7-N11", "value_degrees": 120.3}
{"angle": "C8-C7-N11", "value_degrees": 116.8}
{"angle": "C7-C8-N9", "value_degrees": 118.9}
{"angle": "C8-N9-O10", "value_degrees": 110.9}
{"angle": "C7-N11-C3", "value_degrees": 114.9}